Conformers of CC(=O)NCOC(=O)NCS(C)(=O)=O (calculated, gas phase, atoms numbered as in the SMILES, hydrogens last, ±0.004 eV):

conformer  shape                                                                                        ΔE (eV)
1          C1-C2-N4-C5 -166°; C2-N4-C5-O6 75°; N4-C5-O6-C7 66°; C5-O6-C7-O8 9°; O6-C7-N9-C10 20°        0.000
2          C1-C2-N4-C5 -175°; C2-N4-C5-O6 72°; N4-C5-O6-C7 -122°; C5-O6-C7-O8 -17°; O6-C7-N9-C10 -171°  0.054
3          C1-C2-N4-C5 -172°; C2-N4-C5-O6 87°; N4-C5-O6-C7 68°; C5-O6-C7-O8 2°; O6-C7-N9-C10 -10°       0.097
4          C1-C2-N4-C5 -170°; C2-N4-C5-O6 85°; N4-C5-O6-C7 66°; C5-O6-C7-O8 8°; O6-C7-N9-C10 162°       0.122
5          C1-C2-N4-C5 -172°; C2-N4-C5-O6 84°; N4-C5-O6-C7 179°; C5-O6-C7-O8 -4°; O6-C7-N9-C10 174°     0.148